Isomers (calculated, gas phase, 298.15 K):

C13H16O2 (±1 kJ/mol)

isomer	enthalpy above the lowest of these (kJ/mol)
CC/C=C/C(=O)OCc1ccc(C)cc1	0
CC/C=C\C(=O)OCc1ccc(C)cc1	8

C8H11NO2 (±2 kJ/mol)

isomer	enthalpy above the lowest of these (kJ/mol)
C=C[C@H](CC#N)OC/C=C\O	0
OCCc1cc(C2CC2)on1	36

C4H7BO5 (±0.8 kJ/mol)

isomer	enthalpy above the lowest of these (kJ/mol)
COC(=O)[C@H]1O[C@H]1B(O)O	0
COC(=O)[C@H]1O[C@@H]1B(O)O	6

C16H28N4O (±4 kJ/mol)

isomer	enthalpy above the lowest of these (kJ/mol)
CCC[C@H]1C[C@H]([C@@H](O)c2cccnc2)CN[C@H](NN)[C@@H]1C	0
NC[C@H]1CN[C@]2(NCc3cnoc3)CCCCCC[C@@H]2C1	53

C5H8ClNO (±0.8 kJ/mol)

isomer	enthalpy above the lowest of these (kJ/mol)
C[C@H]1C(=O)N[C@@H]1CCl	0
C[C@H]1C(=O)N[C@H]1CCl	4

C13H19N3 (±1.1 kJ/mol)

isomer	enthalpy above the lowest of these (kJ/mol)
c1ncc2c(n1)[C@H]1CCCC[C@H]1CCCN2	22
c1ncc2c(n1)[C@H]1CCCC[C@@H]1CCCN2	0